Effects of one substituent, computed (isolated molecules, 298.15 K, ±2 kJ/mol):

Bond dissociation enthalpy

{"substituent": "H", "molecule": "NCCCC1CCC1", "product": "[NH2] + [CH2]CCC1CCC1", "bond_dissociation_enthalpy_kj_per_mol": 357}
{"substituent": "trifluoromethyl", "molecule": "NCC(CC1CCC1)C(F)(F)F", "product": "[NH2] + [CH2]C(CC1CCC1)C(F)(F)F", "bond_dissociation_enthalpy_kj_per_mol": 359}
{"substituent": "chloromethyl", "molecule": "NCC(CCl)CC1CCC1", "product": "[NH2] + [CH2]C(CCl)CC1CCC1", "bond_dissociation_enthalpy_kj_per_mol": 359}
{"substituent": "4-methylphenyl", "molecule": "Cc1ccc(C(CN)CC2CCC2)cc1", "product": "[CH2]C(CC1CCC1)c1ccc(C)cc1 + [NH2]", "bond_dissociation_enthalpy_kj_per_mol": 361}
{"substituent": "amino", "molecule": "NCC(N)CC1CCC1", "product": "[NH2] + [CH2]C(N)CC1CCC1", "bond_dissociation_enthalpy_kj_per_mol": 362}

Hydrolysis of the C(=O)-N bond with O

{"substituent": "aminomethyl", "molecule": "NCC(N)C(=O)NCF", "product": "NCC(N)C(=O)O + NCF", "reaction_enthalpy_kj_per_mol": 10}
{"substituent": "chloro", "molecule": "NC(Cl)C(=O)NCF", "product": "NC(Cl)C(=O)O + NCF", "reaction_enthalpy_kj_per_mol": 10}
{"substituent": "mercapto", "molecule": "NC(S)C(=O)NCF", "product": "NC(S)C(=O)O + NCF", "reaction_enthalpy_kj_per_mol": 13}
{"substituent": "hydroxymethyl", "molecule": "NC(CO)C(=O)NCF", "product": "NC(CO)C(=O)O + NCF", "reaction_enthalpy_kj_per_mol": 15}
{"substituent": "methylsulfonyl", "molecule": "CS(=O)(=O)C(N)C(=O)NCF", "product": "CS(=O)(=O)C(N)C(=O)O + NCF", "reaction_enthalpy_kj_per_mol": 21}